**Bond dissociation enthalpies of CC(C)(CC(=O)O)[N+](=O)[O-], calculated (isolated molecules, 298.15 K, ±0.02 eV)**

{"bond": "C-N", "radicals_formed": "C[C](C)CC(=O)O + O=[N+][O-]", "bond_dissociation_enthalpy_ev": 2.627}
{"bond": "C-C", "radicals_formed": "C[C](C)[N+](=O)[O-] + [CH2]C(=O)O", "bond_dissociation_enthalpy_ev": 3.419}
{"bond": "C-C", "radicals_formed": "methyl radical ([CH3]) + C[C](CC(=O)O)[N+](=O)[O-]", "bond_dissociation_enthalpy_ev": 3.702}
{"bond": "C-C", "radicals_formed": "[CH2]C(C)(C)[N+](=O)[O-] + O=[C]O", "bond_dissociation_enthalpy_ev": 4.024}
{"bond": "C-H", "radicals_formed": "CC(C)([CH]C(=O)O)[N+](=O)[O-] + hydrogen atom ([H])", "bond_dissociation_enthalpy_ev": 4.191}
{"bond": "C-H", "radicals_formed": "[CH2]C(C)(CC(=O)O)[N+](=O)[O-] + hydrogen atom ([H])", "bond_dissociation_enthalpy_ev": 4.471}
{"bond": "C-O", "radicals_formed": "CC(C)(C[C]=O)[N+](=O)[O-] + hydroxyl radical ([OH])", "bond_dissociation_enthalpy_ev": 4.775}
{"bond": "O-H", "radicals_formed": "CC(C)(CC([O])=O)[N+](=O)[O-] + hydrogen atom ([H])", "bond_dissociation_enthalpy_ev": 4.812}